Computed reaction enthalpies from bond strengths (isolated molecules, 298.15 K, bond dissociation enthalpies in kJ/mol, ±2 kJ/mol):

CN(C)c1cscc1C#N + N (ammonia) -> CN(C)c1cscc1N + C#N (hydrogen cyanide): ΔH 50.7 kJ/mol
  broken: C-C in CN(C)c1cscc1C#N 567.7, N-H in N (ammonia) 448.6
  formed: C-N in CN(C)c1cscc1N 437.3, C-H in C#N (hydrogen cyanide) 528.3